# Enthalpies of isomers, computed (isolated molecules, 298.15 K, machine-learned potential, ±3 kJ/mol)

## C12H15NO3S

isomer: relative enthalpy (kJ/mol)
- CS(=O)(=O)N1CC[C@@H](c2ccccc2)CC1=O: 0
- CS(=O)(=O)[C@@H]1CCN(c2ccccc2)C(=O)C1: 9
- CC(C)CC(=S)OCc1ccc([N+](=O)[O-])cc1: 294

## C12H11ClO3

- OC(O)(Cc1ccc(Cl)cc1)c1ccco1: 0
- C=C[C@@H](OC(=O)CC=O)c1ccc(Cl)cc1: 29
- C=C(CO/C=C/C(=O)O)c1ccc(Cl)cc1: 33
- C=C(CO/C=C\c1ccc(Cl)cc1)C(=O)O: 39
- O=C1OC[C@@H](c2ccc(Cl)cc2)[C@@H]1[C@@H]1CO1: 51